Enthalpies of isomers, computed (gas phase, 298.15 K, machine-learned potential, ±1.2 kJ/mol):

**C9H11NS**

| isomer | relative enthalpy (kJ/mol) |
| --- | --- |
| S[C@@H]1CC[C@H]1c1ccncc1 | 0 |
| S[C@@H]1CC[C@@H]1c1ccncc1 | 5 |

**C11H23N5O2**

| isomer | relative enthalpy (kJ/mol) |
| --- | --- |
| CO[C@@]1(NC(C)=O)NCC[C@@H]2CNCN(CN)[C@H]21 | 0 |
| CO[C@@]1(NC(C)=O)NCC[C@H]2CNCN(CN)[C@@H]21 | 11 |
| CO[C@@]1(NC(C)=O)NCC[C@@H]2CNCN(CN)[C@@H]21 | 17 |
| CO[C@@]1(NC(C)=O)NCC[C@H]2CNCN(CN)[C@H]21 | 20 |

**C6H11BrOS**

| isomer | relative enthalpy (kJ/mol) |
| --- | --- |
| CC[C@@]1(O)CC[C@@H](Br)S1 | 0 |
| CS[C@@H](Br)CCC(C)=O | 20 |
| CS[C@@H](Br)CC[C@@H]1CO1 | 147 |